# Calculated reaction enthalpies from bond strengths (gas phase, 298.15 K, bond dissociation enthalpies in kJ/mol, ±2 kJ/mol)

COC(NC(C)=O)NC(=O)c1ccccc1 + CCl -> C + COC(NC(=O)CCl)NC(=O)c1ccccc1
Broken: H-C in COC(NC(C)=O)NC(=O)c1ccccc1 412, C-Cl in CCl 350
Formed: H-C in C 438, C-Cl in COC(NC(=O)CCl)NC(=O)c1ccccc1 328
ΔH = 762 - 766 = -4 kJ/mol

CP(C)C(N)C1(S(N)(=O)=O)CO1 + Cl -> CP(C)C(N)(Cl)C1(S(N)(=O)=O)CO1 + [H][H]
Broken: C-H in CP(C)C(N)C1(S(N)(=O)=O)CO1 367, Cl-H in Cl 431
Formed: C-Cl in CP(C)C(N)(Cl)C1(S(N)(=O)=O)CO1 280, H-H in [H][H] 435
ΔH = 798 - 715 = 83 kJ/mol

O=C(O)c1ncccc1[N+](=O)[O-] + BrBr -> O=[N+]([O-])c1cccnc1Br + O=C(O)Br
Broken: C-C in O=C(O)c1ncccc1[N+](=O)[O-] 398, Br-Br in BrBr 192
Formed: C-Br in O=[N+]([O-])c1cccnc1Br 304, C-Br in O=C(O)Br 288
ΔH = 590 - 592 = -2 kJ/mol